Electron affinities of radicals, computed (gas phase, 298.15 K, ±0.6 kcal/mol):

{"radical": "N[CH]C(=O)Nc1cccc(Cc2ccccc2)c1", "anion": "N[CH-]C(=O)Nc1cccc(Cc2ccccc2)c1", "electron_affinity_kcal_per_mol": 29.2}
{"radical": "N[CH]C(=O)Nc1cccc(CO)c1", "anion": "N[CH-]C(=O)Nc1cccc(CO)c1", "electron_affinity_kcal_per_mol": 32.6}
{"radical": "NCC(=O)[N]c1cccc(Cc2ccccc2)c1", "anion": "NCC(=O)[N-]c1cccc(Cc2ccccc2)c1", "electron_affinity_kcal_per_mol": 66.1}
{"radical": "NCC(=O)[N]c1cccc(CO)c1", "anion": "NCC(=O)[N-]c1cccc(CO)c1", "electron_affinity_kcal_per_mol": 68.2}